Electron affinities of radicals (computed, isolated molecules, 298.15 K, ±0.4 kcal/mol)

radical: anion; electron affinity (kcal/mol)
[NH]c1ccc(Br)[nH]1: [NH-]c1ccc(Br)[nH]1; 29.8
NC1=CC=C(Br)[N]1: Nc1ccc(Br)[n-]1; 43.3
[NH]c1ccc(O)[nH]1: [NH-]c1ccc(O)[nH]1; 17.6
Nc1ccc([O])[nH]1: Nc1ccc([O-])[nH]1; 25.1
NC1=CC=C(O)[N]1: Nc1ccc(O)[n-]1; 29.3
O=CC1=CC=C(F)[N]1: O=Cc1ccc(F)[n-]1; 70.0
[O]c1ccc(C=O)[nH]1: O=Cc1ccc([O-])[nH]1; 56.7
O=CC1=CC=C(O)[N]1: O=Cc1ccc(O)[n-]1; 60.4
O=[N+]([O-])C1=CC=C[N]1: O=[N+]([O-])c1ccc[n-]1; 77.3
[O]B(O)c1ccc[nH]1: [O-]B(O)c1ccc[nH]1; 78.4
OB(O)C1=CC=C[N]1: OB(O)c1ccc[n-]1; 61.0
OCC1=CC=C(F)[N]1: OCc1ccc(F)[n-]1; 55.7
[O]Cc1ccc[nH]1: [O-]Cc1ccc[nH]1; 53.9
OCC1=CC=C[N]1: OCc1ccc[n-]1; 54.2
[O]c1ccc[nH]1: [O-]c1ccc[nH]1; 32.4
OC1=CC=C[N]1: Oc1ccc[n-]1; 41.5
[S]c1ccc(Br)[nH]1: [S-]c1ccc(Br)[nH]1; 49.8
SC1=CC=C(Br)[N]1: Sc1ccc(Br)[n-]1; 57.7
C1=C[N]C(C2CC2)=C1: c1c[n-]c(C2CC2)c1; 45.5